Calculated acidities (gas phase, 298.15 K, ±2 kJ/mol)

CC(=O)Nc1cc(N)c(C#N)o1:

ion formed	atom	deprotonation enthalpy (kJ/mol)
CC(=O)[N-]c1cc(N)c(C#N)o1	N	1387.8
CC(=O)Nc1cc([NH-])c(C#N)o1	N	1461.2
[CH2-]C(=O)Nc1cc(N)c(C#N)o1	C	1487.8

NCc1coc(C#CC#CF)n1:

ion formed	atom	deprotonation enthalpy (kJ/mol)
[NH-]Cc1coc(C#CC#CF)n1	N	1614.5

CC(=O)NC1CC(Cc2ccccc2)CO1:

ion formed	atom	deprotonation enthalpy (kJ/mol)
CC(=O)[N-]C1CC(Cc2ccccc2)CO1	N	1481.3
[CH2-]C(=O)NC1CC(Cc2ccccc2)CO1	C	1543.2

CC(=O)c1cccc(CCCl)c1:

ion formed	atom	deprotonation enthalpy (kJ/mol)
[CH2-]C(=O)c1cccc(CCCl)c1	C	1501.4

COC(N)C(=O)NCC(N)=O:

ion formed	atom	deprotonation enthalpy (kJ/mol)
COC(N)C(=O)[N-]CC(N)=O	N	1439.1
COC(N)C(=O)NCC([NH-])=O	N	1480.7
COC([NH-])C(=O)NCC(N)=O	N	1500.9
COC(N)C(=O)N[CH-]C(N)=O	C	1511.3
CO[C-](N)C(=O)NCC(N)=O	C	1530.3